# Electron affinities of radicals (calculated, gas phase, 298.15 K, machine-learned potential, ±0.5 kcal/mol)

radical: anion; electron affinity (kcal/mol)
[NH]c1nc2ccc(O)cc2[nH]1: [NH-]c1nc2ccc(O)cc2[nH]1; 47.9
Nc1nc2ccc([O])cc2[nH]1: Nc1nc2ccc([O-])cc2[nH]1; 44.8
NC1=Nc2ccc(O)cc2[N]1: Nc1nc2ccc(O)cc2[n-]1; 57.2
COC=CB([O])O: COC=CB([O-])O; 71.1
COCC1[N]C(=O)C1c1ccc(C(F)(F)F)cc1: COCC1[N-]C(=O)C1c1ccc(C(F)(F)F)cc1; 76.7
COCC1NC(=O)[C]1c1ccc(C(F)(F)F)cc1: COCC1NC(=O)[C-]1c1ccc(C(F)(F)F)cc1; 56.1